**Conformers (computed, gas phase, atoms numbered as in the SMILES, hydrogens last, ±0.4 kJ/mol)**

COc1cc2nnoc2c(/C=C\C(C)C)n1

conformer	shape	energy above the lowest (kJ/mol)
1	C1-O2-C3-C4 -179°; C9-C10-C11-C12 -163°; C11-C12-C13-C14 141°	0.0
2	C1-O2-C3-C4 -178°; C9-C10-C11-C12 -43°; C11-C12-C13-C14 118°	4.8
3	C1-O2-C3-C4 -179°; C9-C10-C11-C12 44°; C11-C12-C13-C14 119°	4.9
4	C1-O2-C3-C4 1°; C9-C10-C11-C12 -164°; C11-C12-C13-C14 143°	12.2
5	C1-O2-C3-C4 -177°; C9-C10-C11-C12 -163°; C11-C12-C13-C14 -74°	17.1

COc1cc2nnoc2cc1C#Cc1nnc(CO)cc1CCO

conformer	shape	energy above the lowest (kJ/mol)
1	C1-O2-C3-C4 -1°; N16-C17-C18-O19 2°; C17-C18-O19-H32 -2°; C20-C21-C22-C23 11°; C21-C22-C23-O24 -69°; hydrogen bond O19-H···N16 1.99 Å	0.0
2	C1-O2-C3-C4 0°; N16-C17-C18-O19 -176°; C17-C18-O19-H32 -179°; C20-C21-C22-C23 -103°; C21-C22-C23-O24 -166°	1.6
3	C1-O2-C3-C4 0°; N16-C17-C18-O19 -152°; C17-C18-O19-H32 74°; C20-C21-C22-C23 103°; C21-C22-C23-O24 166°	2.4
4	C1-O2-C3-C4 -1°; N16-C17-C18-O19 -177°; C17-C18-O19-H32 179°; C20-C21-C22-C23 -90°; C21-C22-C23-O24 -75°	2.7
5	C1-O2-C3-C4 -2°; N16-C17-C18-O19 -1°; C17-C18-O19-H32 1°; C20-C21-C22-C23 -5°; C21-C22-C23-O24 64°; hydrogen bond O19-H···N16 1.99 Å	2.9

COc1cc[nH]c1

conformer	shape	energy above the lowest (kJ/mol)
1	C1-O2-C3-C4 179°	0.0
2	C1-O2-C3-C4 1°	3.7

COc1cc[nH]c1N(C)C

conformer	shape	energy above the lowest (kJ/mol)
1	C1-O2-C3-C4 0°; N6-C7-N8-C9 -115°	0.0
2	C1-O2-C3-C4 112°; N6-C7-N8-C9 -9°	9.8